**Reaction enthalpies from bond strengths (calculated, isolated molecules, 298.15 K, bond dissociation enthalpies in kJ/mol, ±1.9 kJ/mol)**

FCN=CCCl + CCl (chloromethane) -> CC=NCF + ClCCl (dichloromethane)
Broken: C-C in FCN=CCCl 376.8, C-Cl in CCl (chloromethane) 349.7
Formed: C-C in CC=NCF 393.3, C-Cl in ClCCl (dichloromethane) 329.8
ΔH = 726.5 - 723.1 = 3.4 kJ/mol

N#CC=NCO + [H][H] (hydrogen) -> C#N (hydrogen cyanide) + C=NCO
Broken: C-C in N#CC=NCO 485.6, H-H in [H][H] (hydrogen) 435.4
Formed: C-H in C#N (hydrogen cyanide) 528.3, C-H in C=NCO 408.0
ΔH = 921.0 - 936.3 = -15.3 kJ/mol

N#CCC=NCC(F)(F)F + [H][H] (hydrogen) -> CN=CCC#N + FC(F)F (fluoroform)
Broken: C-C in N#CCC=NCC(F)(F)F 363.0, H-H in [H][H] (hydrogen) 435.4
Formed: C-H in CN=CCC#N 373.5, C-H in FC(F)F (fluoroform) 446.1
ΔH = 798.4 - 819.6 = -21.2 kJ/mol